**Electron affinities of radicals, calculated (isolated molecules, 298.15 K, ±0.5 kcal/mol)**

radical                        anion                           electron affinity (kcal/mol)
COC(=O)C1CCCC(C=O)[N]1         COC(=O)C1CCCC(C=O)[N-]1         38.6
O=C1OC(CO)C[C]1C1CC1           O=C1OC(CO)C[C-]1C1CC1           40.2
CS(=O)(=O)C1C[C](C#N)CCC1=O    CS(=O)(=O)C1C[C-](C#N)CCC1=O    47.2
[CH2]C(=O)Nc1cnc(S)cn1         [CH2-]C(=O)Nc1cnc(S)cn1         52.8
[O]CC1CC(C2CC2)C(=O)O1         O=C1OC(C[O-])CC1C1CC1           59.0
CS(=O)(=O)C1CC(C#N)C[CH]C1=O   CS(=O)(=O)C1CC(C#N)C[CH-]C1=O   64.0
CC(=O)Nc1cnc([S])cn1           CC(=O)Nc1cnc([S-])cn1           64.7
[CH2]S(=O)(=O)C1CC(C#N)CCC1=O  [CH2-]S(=O)(=O)C1CC(C#N)CCC1=O  67.8
CC(=O)[N]c1cnc(S)cn1           CC(=O)[N-]c1cnc(S)cn1           72.1
CS(=O)(=O)[C]1CC(C#N)CCC1=O    CS(=O)(=O)[C-]1CC(C#N)CCC1=O    76.2